**Isomers of C5H8ClNO (computed, gas phase, 298.15 K, ±0.4 kcal/mol)**

isomer	enthalpy above the lowest of these (kcal/mol)
CN1C[C@H](Cl)CC1=O	0.0
C/C(=C/CCl)C(N)=O	6.4
NC(=O)[C@@H]1C[C@@H](Cl)C1	10.6
CC(=O)CC(=N)CCl	16.3
CN(/C=C/Cl)CC=O	42.4